## Bonds broken and formed (calculated, isolated molecules, 298.15 K, bond dissociation enthalpies in kJ/mol, ±2 kJ/mol)

COC(=O)COCSC + water, O -> COC(=O)O + COCSC: ΔH -6.2 kJ/mol
  broken: C-C in COC(=O)COCSC 371.2, O-H in water, O 496.4
  formed: C-O in COC(=O)O 468.3, C-H in COCSC 405.5